## Calculated vibrations of FC(F)[C@@H](CCc1ncon1)C1CCCCC1, C12H18F2N2O (isolated molecules, harmonic)

Vibrational wavenumbers, cm⁻¹: 17, 35, 38, 60, 76, 101, 115, 141, 206, 214, 231, 271, 284, 326, 336, 357, 408, 442, 450, 499, 550, 626, 649, 675, 720, 761, 797, 801, 826, 864, 891, 902, 906, 911, 919, 946, 975, 988, 999, 1015, 1042, 1060, 1066, 1069, 1088, 1102, 1126, 1147, 1155, 1168, 1179, 1210, 1214, 1266, 1286, 1298, 1301, 1305, 1318, 1323, 1343, 1351, 1373, 1375, 1383, 1389, 1390, 1396, 1401, 1413, 1425, 1436, 1482, 1488, 1491, 1494, 1499, 1504, 1512, 1534, 1609, 2975, 3016, 3018, 3022, 3023, 3024, 3029, 3054, 3064, 3070, 3076, 3077, 3082, 3085, 3090, 3110, 3138, 3274
Zero-point energy: 8.094 eV
Entropy at 298.15 K (vibrations below 60 cm^-1 counted as 60): 537.9 J/(mol K)
Rotational constants (GHz): 0.644, 0.244, 0.200